## Conformers (computed, gas phase, atoms numbered as in the SMILES, hydrogens last, ±0.004 eV)

### CC(C)[C@H]1OCC[C@H]1C(=O)NC1CCC1

conformer: shape, energy above the lowest (eV)
- 1: C1-C2-C4-O5 -178°; C7-C8-C9-O10 -123°; C8-C9-N11-C12 173°; C9-N11-C12-C13 155°; hydrogen bond N11-H···O5 2.14 Å, 0.000
- 2: C1-C2-C4-O5 61°; C7-C8-C9-O10 -120°; C8-C9-N11-C12 175°; C9-N11-C12-C13 175°; hydrogen bond N11-H···O5 2.12 Å, 0.078
- 3: C1-C2-C4-O5 61°; C7-C8-C9-O10 -119°; C8-C9-N11-C12 177°; C9-N11-C12-C13 -128°; hydrogen bond N11-H···O5 2.11 Å, 0.118
- 4: C1-C2-C4-O5 -179°; C7-C8-C9-O10 -128°; C8-C9-N11-C12 172°; C9-N11-C12-C13 88°; hydrogen bond N11-H···O5 2.18 Å, 0.146
- 5: C1-C2-C4-O5 -53°; C7-C8-C9-O10 -123°; C8-C9-N11-C12 176°; C9-N11-C12-C13 -49°; hydrogen bond N11-H···O5 2.14 Å, 0.163

### CC(C)[C@H]1OCC[C@H]2COC(Br)(Br)[C@]21CN

- 1: C1-C2-C4-O5 -45°; C11-C14-C15-N16 -61°; C14-C15-N16-H34 72°; C2 on C4 equatorial; C9 on C8 equatorial; C11 on C14 axial; C15 on C14 equatorial, 0.000
- 2: C1-C2-C4-O5 38°; C11-C14-C15-N16 -55°; C14-C15-N16-H34 59°, 0.071
- 3: C1-C2-C4-O5 160°; C11-C14-C15-N16 -175°; C14-C15-N16-H34 -68°, 0.095
- 4: C1-C2-C4-O5 171°; C11-C14-C15-N16 -62°; C14-C15-N16-H34 74°; C2 on C4 equatorial; C9 on C8 equatorial; C11 on C14 axial; C15 on C14 equatorial, 0.148
- 5: C1-C2-C4-O5 85°; C11-C14-C15-N16 75°; C14-C15-N16-H34 -71°, 0.191

### CC(C)[C@H]1OCC[C@@H]2COC(Br)(Br)[C@]21CN

- 1: C1-C2-C4-O5 152°; C11-C14-C15-N16 -52°; C14-C15-N16-H34 -176°, 0.000
- 2: C1-C2-C4-O5 175°; C11-C14-C15-N16 92°; C14-C15-N16-H34 162°, 0.033
- 3: C1-C2-C4-O5 31°; C11-C14-C15-N16 -161°; C14-C15-N16-H34 79°; C2 on C4 axial; C9 on C8 equatorial; C11 on C14 equatorial; C15 on C14 axial; hydrogen bond N16-H···O5 2.15 Å, 0.057
- 4: C1-C2-C4-O5 68°; C11-C14-C15-N16 -161°; C14-C15-N16-H34 -174°; C2 on C4 axial; C9 on C8 equatorial; C11 on C14 equatorial; C15 on C14 axial; hydrogen bond N16-H···O5 2.16 Å, 0.066
- 5: C1-C2-C4-O5 99°; C11-C14-C15-N16 -49°; C14-C15-N16-H34 -66°, 0.083

### CC(C)[C@H]1OCC[C@@H]2COC(Br)(Br)[C@@]21CN

- 1: C1-C2-C4-O5 88°; C11-C14-C15-N16 62°; C14-C15-N16-H34 169°, 0.000
- 2: C1-C2-C4-O5 85°; C11-C14-C15-N16 161°; C14-C15-N16-H34 60°; hydrogen bond N16-H···O5 2.25 Å, 0.036
- 3: C1-C2-C4-O5 -180°; C11-C14-C15-N16 62°; C14-C15-N16-H34 169°, 0.047
- 4: C1-C2-C4-O5 98°; C11-C14-C15-N16 90°; C14-C15-N16-H34 162°; C2 on C4 equatorial; C9 on C8 axial; C11 on C14 equatorial; C15 on C14 axial, 0.075
- 5: C1-C2-C4-O5 -178°; C11-C14-C15-N16 57°; C14-C15-N16-H34 -58°, 0.125

### CC(C)[C@H]1OCc2ccccc2[C@@H]1C(F)(F)F

- 1: C1-C2-C4-O5 -55°; C12-C13-C14-F15 -178°, 0.000
- 2: C1-C2-C4-O5 53°; C12-C13-C14-F15 64°, 0.001
- 3: C1-C2-C4-O5 -65°; C12-C13-C14-F15 179°, 0.030
- 4: C1-C2-C4-O5 52°; C12-C13-C14-F15 61°, 0.045
- 5: C1-C2-C4-O5 46°; C12-C13-C14-F15 59°, 0.113

### CC(C)[C@H]1OSC[C@H]1C

- 1: C1-C2-C4-O5 -177°, 0.000
- 2: C1-C2-C4-O5 -32°, 0.137
- 3: C1-C2-C4-O5 65°, 0.138
- 4: C1-C2-C4-O5 -69°, 0.244